## Conformers (computed, gas phase, atoms numbered as in the SMILES, hydrogens last, ±0.1 kcal/mol)

### S[C@@H]1CCNC[C@@H](CCc2cnc3c(n2)CCN3)C1

conformer: shape, energy above the lowest (kcal/mol)
1: H20-S1-C2-C3 152°; C6-C7-C8-C9 -165°; C7-C8-C9-C10 63°; C8-C9-C10-C11 83°, 0.00
2: H20-S1-C2-C3 174°; C6-C7-C8-C9 53°; C7-C8-C9-C10 63°; C8-C9-C10-C11 80°, 0.44
3: H20-S1-C2-C3 -65°; C6-C7-C8-C9 -60°; C7-C8-C9-C10 -55°; C8-C9-C10-C11 125°, 0.44
4: H20-S1-C2-C3 -174°; C6-C7-C8-C9 -153°; C7-C8-C9-C10 -71°; C8-C9-C10-C11 121°, 1.42
5: H20-S1-C2-C3 54°; C6-C7-C8-C9 -161°; C7-C8-C9-C10 177°; C8-C9-C10-C11 112°, 1.65

### S[C@@H]1CCSO1

1: H7-S1-C2-C3 176°, 0.00
2: H7-S1-C2-C3 62°, 0.20
3: H7-S1-C2-C3 -169°, 0.34
4: H7-S1-C2-C3 48°, 0.60
5: H7-S1-C2-C3 -64°, 1.73

12
S[C@@H]1CCSO1 conformer 1, 0.00 kcal/mol
S -0.4343 -0.8159 1.8848
C -0.3230 0.5869 0.7254
C -0.6575 0.0980 -0.6772
C 0.5867 -0.6443 -1.1680
S 1.9610 0.1735 -0.3020
O 0.9635 1.1553 0.6433
H -0.0197 -0.1248 2.9512
H -0.9762 1.3857 1.0654
H -0.8403 0.9726 -1.2988
H -1.5377 -0.5413 -0.6949
H 0.7131 -0.5517 -2.2429
H 0.5644 -1.6939 -0.8862

12
S[C@@H]1CCSO1 conformer 2, 0.20 kcal/mol
S 0.5695 -2.1638 0.3829
C 1.0247 -0.4913 -0.1680
C 0.3181 0.6336 0.5805
C -1.0800 0.7557 -0.0325
S -0.8904 0.0579 -1.7066
O 0.7522 -0.2511 -1.5363
H -0.7257 -2.0507 0.0598
H 2.1061 -0.4439 -0.0592
H 0.8753 1.5520 0.4011
H 0.2727 0.4442 1.6495
H -1.8150 0.1678 0.5113
H -1.4077 1.7897 -0.0827

12
S[C@@H]1CCSO1 conformer 3, 0.34 kcal/mol
S 1.7151 -1.6644 0.5843
C 0.4994 -0.3494 0.6532
C -0.4591 -0.4472 -0.5366
C -0.9786 0.9745 -0.8228
S -0.0928 2.0283 0.3627
O 1.1443 0.9197 0.5453
H 2.2048 -1.4704 1.8133
H -0.0454 -0.3866 1.5975
H 0.0853 -0.8202 -1.4031
H -1.2688 -1.1384 -0.3144
H -0.7594 1.2777 -1.8427
H -2.0446 1.0764 -0.6367

12
S[C@@H]1CCSO1 conformer 4, 0.60 kcal/mol
S 0.3698 1.1254 2.2821
C 0.5785 0.0940 0.8343
C -0.1785 0.5511 -0.4090
C -0.2214 -0.6433 -1.3731
S 0.2621 -2.0685 -0.3396
O 0.1066 -1.2257 1.0988
H -0.9639 1.2011 2.2013
H 1.6553 0.0602 0.6435
H -1.1904 0.8217 -0.1119
H 0.2949 1.4217 -0.8566
H -1.2141 -0.7856 -1.7903
H 0.5010 -0.5521 -2.1796

### S[C@@H]1CNCC[C@@H](C#Cc2cncs2)O1

1: H16-S1-C2-C3 -169°, 0.00
2: H16-S1-C2-C3 180°, 1.24
3: H16-S1-C2-C3 37°, 1.38
4: H16-S1-C2-C3 -55°, 2.54
5: H16-S1-C2-C3 -158°, 2.61

### S[C@@H]1CNCCCO1

1: H9-S1-C2-C3 56°, 0.00
2: H9-S1-C2-C3 -171°, 0.31
3: H9-S1-C2-C3 59°, 1.10
4: H9-S1-C2-C3 38°, 1.30
5: H9-S1-C2-C3 176°, 1.47

19
S[C@@H]1CNCCCO1 conformer 1, 0.00 kcal/mol
S -1.9516 -2.1891 -1.3662
C -0.8532 -0.8038 -1.0082
C 0.5205 -1.2876 -0.5693
N 1.4041 -0.1700 -0.2677
C 1.1418 0.4352 1.0372
C 0.1528 1.5968 0.9554
C -0.9457 1.3700 -0.0718
O -1.4560 0.0387 -0.0517
H -1.8175 -2.7751 -0.1703
H -0.7588 -0.2714 -1.9605
H 0.3850 -1.9503 0.2984
H 0.9505 -1.8733 -1.3806
H 2.3591 -0.4917 -0.3054
H 2.0840 0.7991 1.4461
H 0.7549 -0.3171 1.7348
H -0.2842 1.7541 1.9425
H 0.6749 2.5157 0.6803
H -0.5699 1.5929 -1.0723
H -1.7909 2.0269 0.1293

19
S[C@@H]1CNCCCO1 conformer 2, 0.31 kcal/mol
S -2.0537 -0.5543 2.3618
C -1.2511 -0.1150 0.8028
C -0.6472 -1.3882 0.2289
N 0.0966 -1.1087 -0.9916
C 1.4111 -0.5186 -0.7387
C 1.3775 1.0082 -0.7506
C 0.1114 1.5806 -0.1301
O -0.2892 0.8878 1.0497
H -2.6502 0.6287 2.5363
H -2.0031 0.2701 0.1096
H -0.0140 -1.8471 1.0020
H -1.4597 -2.0764 -0.0031
H 0.2067 -1.9696 -1.5056
H 2.1010 -0.8644 -1.5080
H 1.8025 -0.8608 0.2262
H 2.2550 1.3791 -0.2191
H 1.4373 1.3783 -1.7762
H -0.7035 1.5529 -0.8567
H 0.2724 2.6174 0.1624

19
S[C@@H]1CNCCCO1 conformer 3, 1.10 kcal/mol
S -1.3724 -2.0477 2.0033
C -0.7830 -0.8000 0.8310
C -0.4207 -1.4121 -0.5126
N -0.2631 -0.3861 -1.5322
C 0.7727 0.6149 -1.2806
C 0.2762 1.6763 -0.3039
C 0.3867 1.2573 1.1635
O 0.3453 -0.1471 1.3671
H -0.2516 -2.7789 1.9692
H -1.6231 -0.1087 0.7141
H 0.4904 -2.0054 -0.3460
H -1.2161 -2.0829 -0.8324
H -0.0870 -0.8367 -2.4187
H 1.7080 0.1717 -0.9134
H 0.9851 1.0936 -2.2355
H 0.8489 2.5965 -0.4336
H -0.7568 1.9014 -0.5686
H 1.3525 1.5518 1.5689
H -0.3920 1.7419 1.7605

19
S[C@@H]1CNCCCO1 conformer 4, 1.30 kcal/mol
S -1.8406 -0.1876 2.0970
C -1.5338 -0.6294 0.3573
C -0.2283 -1.4107 0.2136
N 0.9206 -0.7439 0.8030
C 1.5567 0.2282 -0.0724
C 0.6288 1.3875 -0.3913
C -0.5875 0.9960 -1.2201
O -1.6942 0.4839 -0.4982
H -0.5525 0.0646 2.3685
H -2.3507 -1.3092 0.1124
H -0.3812 -2.3541 0.7338
H -0.0771 -1.6382 -0.8510
H 1.5954 -1.4322 1.1018
H 2.4481 0.5988 0.4332
H 1.8793 -0.2269 -1.0217
H 1.1949 2.1183 -0.9734
H 0.3000 1.8786 0.5255
H -0.9933 1.8791 -1.7091
H -0.2847 0.2971 -2.0090